Computed electron affinities of radicals (isolated molecules, 298.15 K, ±0.4 kcal/mol)

| radical | anion | electron affinity (kcal/mol) |
| --- | --- | --- |
| COC[N]CC(=O)OC | COC[N-]CC(=O)OC | 36.8 |
| COCN[CH]C(=O)OC | COCN[CH-]C(=O)OC | 26.0 |
| [O]C(=O)CC(F)F | O=C([O-])CC(F)F | 89.8 |
| O=C(O)[CH]C(F)F | O=C(O)[CH-]C(F)F | 61.4 |
| N#C[CH]CN | N#C[CH-]CN | 36.9 |
| N#CCC[NH] | N#CCC[NH-] | 31.3 |